# Conformers (calculated, gas phase, atoms numbered as in the SMILES, hydrogens last, ±0.4 kJ/mol)

## C=Cc1cc(/C=N/O)c2nonc2c1

conformer: shape | energy above the lowest (kJ/mol)
- 1: C1-C2-C3-C4 0°; C4-C5-C6-N7 -3°; C6-N7-O8-H20 180° | 0.00
- 2: C1-C2-C3-C4 1°; C4-C5-C6-N7 -180°; C6-N7-O8-H20 -180° | 3.46
- 3: C1-C2-C3-C4 153°; C4-C5-C6-N7 -2°; C6-N7-O8-H20 179° | 4.76
- 4: C1-C2-C3-C4 -152°; C4-C5-C6-N7 179°; C6-N7-O8-H20 -180° | 8.19

## C=Cc1cc(/C=N\O)c2nonc2c1

- 1: C1-C2-C3-C4 -2°; C4-C5-C6-N7 -3°; C6-N7-O8-H20 -179° | 0.00
- 2: C1-C2-C3-C4 153°; C4-C5-C6-N7 1°; C6-N7-O8-H20 -180° | 5.02
- 3: C1-C2-C3-C4 1°; C4-C5-C6-N7 -130°; C6-N7-O8-H20 -177° | 14.55
- 4: C1-C2-C3-C4 153°; C4-C5-C6-N7 -130°; C6-N7-O8-H20 -177° | 19.25

## C=Cc1cc(CCO)cc(CC(=O)N2CC2)c1

- 1: C1-C2-C3-C4 -16°; C4-C5-C6-C7 -95°; C5-C6-C7-O8 -62°; C6-C7-O8-H26 67°; C9-C10-C11-C12 -81° | 0.00
- 2: C1-C2-C3-C4 -16°; C4-C5-C6-C7 -98°; C5-C6-C7-O8 -66°; C6-C7-O8-H26 71°; C9-C10-C11-C12 -66° | 3.90
- 3: C1-C2-C3-C4 4°; C4-C5-C6-C7 -77°; C5-C6-C7-O8 -59°; C6-C7-O8-H26 58°; C9-C10-C11-C12 -97° | 7.50
- 4: C1-C2-C3-C4 5°; C4-C5-C6-C7 -94°; C5-C6-C7-O8 63°; C6-C7-O8-H26 -59°; C9-C10-C11-C12 -105° | 7.65
- 5: C1-C2-C3-C4 167°; C4-C5-C6-C7 96°; C5-C6-C7-O8 -62°; C6-C7-O8-H26 58°; C9-C10-C11-C12 -101° | 8.53

## C=Cc1cc(CN)c(S(N)(=O)=O)c(C#N)c1SC(C)(C)C

- 1: C1-C2-C3-C4 -27°; C4-C5-C6-N7 -106°; C5-C6-N7-H28 -73°; C5-C8-S9-N10 129°; C8-S9-N10-H30 100° | 0.00
- 2: C1-C2-C3-C4 24°; C4-C5-C6-N7 6°; C5-C6-N7-H28 -165°; C5-C8-S9-N10 -133°; C8-S9-N10-H30 -100° | 1.89
- 3: C1-C2-C3-C4 -25°; C4-C5-C6-N7 -91°; C5-C6-N7-H28 -80°; C5-C8-S9-N10 -132°; C8-S9-N10-H30 -99°; hydrogen bond N7-H···O11 2.25 Å | 1.90
- 4: C1-C2-C3-C4 -24°; C4-C5-C6-N7 -1°; C5-C6-N7-H28 -81°; C5-C8-S9-N10 -124°; C8-S9-N10-H30 129° | 2.54

## C=Cc1cc(CN[C@H]2CC[C@H](C(N)=O)NC2)co1

- 1: C1-C2-C3-C4 180°; C4-C5-C6-N7 -55°; C5-C6-N7-C8 -169°; C6-N7-C8-C9 165°; C10-C11-C12-N13 -100°; N7 on C8 equatorial; C12 on C11 equatorial | 0.00
- 2: C1-C2-C3-C4 -179°; C4-C5-C6-N7 -51°; C5-C6-N7-C8 -172°; C6-N7-C8-C9 165°; C10-C11-C12-N13 -101°; N7 on C8 equatorial; C12 on C11 equatorial | 0.01
- 3: C1-C2-C3-C4 180°; C4-C5-C6-N7 -49°; C5-C6-N7-C8 -63°; C6-N7-C8-C9 177°; C10-C11-C12-N13 -147°; N7 on C8 equatorial; C12 on C11 equatorial | 2.82
- 4: C1-C2-C3-C4 -1°; C4-C5-C6-N7 80°; C5-C6-N7-C8 -57°; C6-N7-C8-C9 170°; C10-C11-C12-N13 -99°; N7 on C8 equatorial; C12 on C11 equatorial | 7.49
- 5: C1-C2-C3-C4 1°; C4-C5-C6-N7 -52°; C5-C6-N7-C8 -179°; C6-N7-C8-C9 68°; C10-C11-C12-N13 -148°; N7 on C8 equatorial; C12 on C11 equatorial | 8.72

## C=Cc1cc(CO)c(NN)c(OCC)c1SCO

- 1: C1-C2-C3-C4 25°; C4-C5-C6-O7 98°; C5-C6-O7-H25 -171°; C5-C8-N9-N10 72°; C8-N9-N10-H27 -79°; hydrogen bond N10-H···O7 2.22 Å | 0.00
- 2: C1-C2-C3-C4 -31°; C4-C5-C6-O7 124°; C5-C6-O7-H25 -55°; C5-C8-N9-N10 -122°; C8-N9-N10-H27 -76°; hydrogen bond N9-H···O7 2.21 Å | 4.33
- 3: C1-C2-C3-C4 -28°; C4-C5-C6-O7 122°; C5-C6-O7-H25 -175°; C5-C8-N9-N10 -117°; C8-N9-N10-H27 -143°; hydrogen bond N9-H···O7 2.15 Å | 9.74
- 4: C1-C2-C3-C4 23°; C4-C5-C6-O7 -122°; C5-C6-O7-H25 -180°; C5-C8-N9-N10 -129°; C8-N9-N10-H27 -74°; hydrogen bond N9-H···O7 2.20 Å | 11.32
- 5: C1-C2-C3-C4 -30°; C4-C5-C6-O7 18°; C5-C6-O7-H25 -174°; C5-C8-N9-N10 -59°; C8-N9-N10-H27 154° | 12.78